**Reaction energies (computed, gas phase, 298.15 K, ±0.7 kcal/mol)**

reaction: type; heat of reaction (kcal/mol); ΔG (kcal/mol); log10 K
O=[N+]([O-])c1cccc(Cl)n1 + 3 hydrogen ([H][H]) = Nc1cccc(Cl)n1 + 2 water (O): reduction of the nitro group with hydrogen; -119.5; -116.1; 85.1
O=[N+]([O-])c1cccc(Cl)n1 + nitric acid (O[N+](=O)[O-]) = O=[N+]([O-])c1ccc(Cl)nc1[N+](=O)[O-] + water (O): nitration of the aromatic ring with nitric acid; -18.0; -16.6; 12.2
O=Cc1cccc(NCF)c1 + chlorine (ClCl) = O=Cc1cccc(NCF)c1Cl + hydrogen chloride (Cl): chlorination of the aromatic ring; -27.4; -26.8; 19.7
O=Cc1cccc(NCF)c1 + chlorine (ClCl) = O=Cc1cc(Cl)cc(NCF)c1 + hydrogen chloride (Cl): chlorination of the aromatic ring; -28.7; -28.3; 20.8